Acidities, computed (gas phase, 298.15 K, from a machine-learned potential, ±0.5 kcal/mol)

**CC(C)c1nc(S)cs1**

| ion formed | atom | deprotonation enthalpy (kcal/mol) |
| --- | --- | --- |
| CC(C)c1nc([S-])cs1 | S | 339.5 |

**O=CNc1cnns1**

| ion formed | atom | deprotonation enthalpy (kcal/mol) |
| --- | --- | --- |
| O=C[N-]c1cnns1 | N | 326.3 |